Geometry (computed, isolated molecules, Å, at the energy minimum):

18
C4H9NO3S
C 1.754 1.238 0.752
H -1.419 -1.791 -2.491
H -1.137 1.938 0.473
H 0.330 -1.588 -2.462
H 2.635 1.116 1.377
H -0.413 -2.965 -1.624
O 0.570 -0.755 1.931
O -1.063 0.791 -1.740
H -0.383 -1.553 0.227
N -0.661 -1.154 -0.655
C -0.902 0.169 -0.704
H -1.839 0.489 1.230
O 0.227 1.528 2.840
S 0.397 0.658 1.717
C -0.530 -1.917 -1.880
H 1.838 0.636 -0.149
C -1.003 0.874 0.644
H 1.597 2.286 0.514

Structure: CNC(=O)CS(C)(=O)=O

30
C10H19N
H -2.312 0.979 0.979
H -1.484 3.715 -0.237
H 3.221 -3.007 0.757
N 1.467 -1.828 1.017
H -0.296 -2.215 -0.024
C 1.866 -0.776 0.133
C 0.952 0.417 -0.032
C -1.739 1.699 -1.008
H -0.290 0.011 1.697
H -3.707 0.828 -1.236
H -3.000 1.399 -2.749
H -2.455 3.623 -1.714
H 0.949 0.852 -1.020
H 2.171 0.611 1.806
H 0.255 -3.527 1.030
C 2.258 0.534 0.731
C -1.463 1.022 0.302
H 3.269 -1.808 2.066
C 0.579 -2.754 0.335
H -2.425 -0.103 -2.011
H 3.064 1.093 0.282
H 2.401 -1.087 -0.766
C -2.777 0.906 -1.802
C -0.316 0.474 0.718
C -2.230 3.126 -0.770
H 1.067 -3.242 -0.522
H -0.820 1.746 -1.595
H -3.142 3.116 -0.170
C 2.629 -2.519 1.547
H 2.308 -3.282 2.255

Structure: CC(C)/C=C\[C@H]1C[C@H]1N(C)C